# Deprotonation enthalpies of CC(=O)OC1COOO1, calculated (isolated molecules, 298.15 K, ±2 kJ/mol)

ion formed: atom; deprotonation enthalpy (kJ/mol)
- [CH2-]C(=O)OC1COOO1: C; 1503.0